Deprotonation enthalpies (computed, isolated molecules, 298.15 K, ±0.5 kcal/mol)

C#CCNC(=O)OCNC(C)=O

ion formed: atom | deprotonation enthalpy (kcal/mol)
C#CC[N-]C(=O)OCNC(C)=O: N | 346.8
C#CCNC(=O)OC[N-]C(C)=O: N | 352.2
[C-]#CCNC(=O)OCNC(C)=O: C | 367.0
C#CCNC(=O)OCNC([CH2-])=O: C | 367.4

C#CCC(=C=O)Cc1ccc(C#N)cc1

[C-]#CCC(=C=O)Cc1ccc(C#N)cc1: C | 364.0

CCN1CC([N+](=O)[O-])CC1=O

CCN1C[C-]([N+](=O)[O-])CC1=O: C | 344.0
CCN1CC([N+](=O)[O-])[CH-]C1=O: C | 355.2